Bond dissociation enthalpies (computed, isolated molecules, 298.15 K, ±0.4 kcal/mol):

CC(C(N)=O)C(=O)O

bond: radicals formed | bond dissociation enthalpy (kcal/mol)
- C-C: C[CH]C(=O)O + N[C]=O | 79.3
- C-C: [CH3] (methyl radical) + NC(=O)[CH]C(=O)O | 81.7
- C-C: C[CH]C(N)=O + O=[C]O | 85.4
- C-H: C[C](C(N)=O)C(=O)O + [H] (hydrogen atom) | 87.7
- C-N: CC([C]=O)C(=O)O + [NH2] (amino radical) | 101.3
- C-H: [CH2]C(C(N)=O)C(=O)O + [H] (hydrogen atom) | 102.7
- C-O: CC([C]=O)C(N)=O + [OH] (hydroxyl radical) | 109.6
- O-H: CC(C(N)=O)C([O])=O + [H] (hydrogen atom) | 110.6
- N-H: CC(C([NH])=O)C(=O)O + [H] (hydrogen atom) | 113.9

CN(C)C(=O)CF

- C-C: CN(C)[C]=O + [CH2]F | 83.4
- C-N: [CH3] (methyl radical) + C[N]C(=O)CF | 89.1
- C-N: C[N]C + O=[C]CF | 90.9
- C-H: [CH2]N(C)C(=O)CF + [H] (hydrogen atom) | 93.2
- C-H: CN(C)C(=O)[CH]F + [H] (hydrogen atom) | 94.9
- C-F: [CH2]C(=O)N(C)C + [F] (fluorine atom) | 106.1